Conformers of CC(=O)CC[C@H](O)C(O)O (calculated, gas phase, atoms numbered as in the SMILES, hydrogens last, ±0.1 kcal/mol):

conformer: shape | ΔE (kcal/mol)
- 1: C1-C2-C4-C5 174°; C2-C4-C5-C6 -70°; C4-C5-C6-O7 -61°; C5-C6-O7-H19 177°; C5-C6-C8-O9 -176°; hydrogen bond O10-H···O7 2.26 Å | 0.00
- 2: C1-C2-C4-C5 173°; C2-C4-C5-C6 -72°; C4-C5-C6-O7 -62°; C5-C6-O7-H19 -66°; C5-C6-C8-O9 -179°; hydrogen bond O9-H···O7 2.24 Å | 0.33
- 3: C1-C2-C4-C5 -162°; C2-C4-C5-C6 -84°; C4-C5-C6-O7 41°; C5-C6-O7-H19 31°; C5-C6-C8-O9 172°; hydrogen bond O7-H···O3 1.87 Å; hydrogen bond O9-H···O7 2.07 Å | 1.24
- 4: C1-C2-C4-C5 -98°; C2-C4-C5-C6 -51°; C4-C5-C6-O7 -45°; C5-C6-O7-H19 75°; C5-C6-C8-O9 -173°; hydrogen bond O7-H···O3 1.99 Å; hydrogen bond O9-H···O7 2.27 Å | 1.45
- 5: C1-C2-C4-C5 163°; C2-C4-C5-C6 84°; C4-C5-C6-O7 -64°; C5-C6-O7-H19 1°; C5-C6-C8-O9 -159°; hydrogen bond O7-H···O3 1.82 Å; hydrogen bond O10-H···O7 2.09 Å | 1.55